# Bonds broken and formed (computed, isolated molecules, 298.15 K, bond dissociation enthalpies in kJ/mol, from a machine-learned potential, ±2 kJ/mol)

Sc1ccnc(S)n1 + N → Nc1ccnc(S)n1 + S: ΔH -26 kJ/mol
  broken: C-S in Sc1ccnc(S)n1 358, N-H in N 449
  formed: C-N in Nc1ccnc(S)n1 453, S-H in S 380